**Geometry (computed, gas phase, Å, at the energy minimum)**

25
C6H4F2N8O4S
O 4.2105 -1.7237 1.7429
N 2.3508 2.0440 -0.3209
C 4.3594 -0.4191 1.4623
F 4.5125 0.2943 2.5970
N -3.5754 -0.3136 1.1248
S -2.3849 -0.9089 -1.6017
H 3.3327 -2.0049 1.4526
F 5.4778 -0.2271 0.7426
C 1.1437 -0.0448 -0.1917
N 2.1626 -0.6231 0.4826
H -3.9831 -0.1170 2.0206
O -2.3701 -0.9607 -3.0178
O -2.4977 -2.0659 -0.7869
H -3.7188 0.8713 -1.8630
C -3.9551 0.5233 0.1322
C 3.1764 0.1666 0.6964
H -3.2986 -1.2571 0.9108
N -3.5420 0.1483 -1.1784
N 0.2499 1.9148 -1.2773
O -4.5731 1.5487 0.2713
C -0.8624 -0.0794 -1.1211
N -0.8087 1.2250 -1.5435
C 1.2471 1.2866 -0.5932
N 3.3147 1.4838 0.3254
N 0.0319 -0.7616 -0.4657
SMILES: NC(=O)NS(=O)(=O)c1nnc2nnc(C(O)(F)F)nc2n1

58
C19H34ClN3O
C 2.1646 -1.8540 -0.5832
H -1.7823 -3.3133 1.4304
H -0.9548 -3.2468 3.5691
H -2.8739 3.2170 -0.3439
H 1.4390 3.4693 -0.0800
H -2.8919 0.4292 -1.5523
C 2.3961 -0.7480 0.4402
C -0.0922 1.6795 0.1231
N 0.8645 -4.2562 3.2073
H 1.1647 -3.7804 -0.6925
H 2.0082 2.6050 -3.8845
H -0.8925 4.8060 -2.5507
C -2.3921 2.2543 -0.4995
C -0.7849 1.9301 -2.3247
H 1.0388 5.1768 -0.2272
H 1.8628 1.9143 -2.2513
C 0.8864 4.1943 -0.6752
H 2.9907 0.0587 0.0091
C -0.1321 -3.2530 2.8415
H -0.0898 2.0927 1.1424
H -0.4748 -5.4177 4.4076
H 1.2665 0.5100 1.7876
H -2.4579 2.9945 -3.1582
N -0.5408 3.8988 -0.6540
C -0.7099 -3.5034 1.4348
H 0.2368 -1.2182 3.6006
H -0.4791 0.8828 -2.2405
H 3.1209 -2.2523 -0.9239
H -2.3036 4.7078 -1.4818
H -1.0221 5.8575 -1.1290
C -3.0189 1.5056 -1.6812
H -2.4876 1.7033 0.4365
O 0.1247 2.6205 -3.1570
H -2.3086 1.3407 -3.7588
C 0.1105 -1.2488 1.4225
H -4.0844 1.7064 -1.7788
C 1.0755 -0.1610 0.9365
H 1.3075 4.2088 -1.6851
Cl -1.0826 -2.1585 -0.9054
C -1.2270 4.8563 -1.5089
C 0.2672 -5.5231 3.6055
H -0.2300 -5.9795 2.7512
N 0.4613 0.5774 -0.1580
H -0.8824 -0.8026 1.5245
H 1.6508 -1.4408 -1.4523
H 1.6068 -1.9854 2.8063
H -0.5449 -4.5237 1.0901
C -2.1996 1.9720 -2.8786
H 1.4079 -3.8962 3.9820
C 0.5232 -1.8597 2.7685
C -0.0241 -2.4859 0.5239
C 1.3890 1.9938 -3.2324
H 1.8528 -3.4110 0.8796
H 1.0477 -6.2041 3.9376
C -0.8938 2.4889 -0.8671
H 1.3015 0.9887 -3.6540
C 1.3306 -2.9743 0.0231
H 2.9616 -1.1431 1.2880
SMILES: CN[C@H]1C[C@H]2[C@H](/N=C/[C@]3(N(C)C)CCC[C@H]3OC)CCC[C@@]2(Cl)C1

58
C19H34ClN3O
C 1.2097 1.5802 1.0654
C -1.7575 -0.1837 -3.0318
H 0.4665 4.5884 -0.1131
H -1.1570 -1.9626 -4.1304
C 1.1529 2.9821 2.9878
C -1.9407 3.3941 -0.0825
C -0.1133 -2.4803 0.2666
C -1.5324 -1.6906 -3.1435
C 2.4422 -0.3585 1.5897
H -2.0464 -2.1327 -0.5577
H 1.4897 3.8674 3.5245
H -0.0714 4.0190 -1.6958
H -0.2262 4.1936 1.8767
H 0.2359 -4.1371 -2.5968
H -2.6816 2.7026 0.3125
H -2.2809 1.3226 -1.5857
H 0.8452 -1.9675 0.3346
C -2.1803 0.2406 -1.6251
H 2.6968 -0.4805 0.5314
C 0.0900 -3.8609 -0.4229
H 2.3085 -1.3380 2.0408
H 1.9485 -3.7097 1.5618
C 0.3135 3.6910 -0.7309
C -0.2439 2.1503 1.1285
H 1.3716 -5.3704 1.3943
H -0.8366 0.3364 -3.3033
H -2.2495 3.6899 -1.0848
H 2.2476 3.4683 1.1931
C -0.5929 -2.1791 -2.0614
H 1.5286 1.4245 0.0302
H 1.2780 3.2212 -0.9046
H -0.5115 -4.6165 0.0861
N -1.6978 0.0837 0.7679
H 1.0980 2.1546 3.6952
H 3.2667 0.1490 2.0951
C -1.0351 -1.7205 -0.6761
H 2.0440 -3.6958 -0.9079
C 1.9698 -4.5954 0.9140
H 3.0249 2.1959 2.1263
C 2.0602 2.5984 1.8246
H -0.2155 0.2710 -0.7461
Cl 1.0756 -1.5002 -2.4178
H -2.4817 -2.2149 -2.9943
H -1.6942 1.1364 2.4613
C -1.2607 1.0484 1.4650
C -1.1769 -0.2103 -0.5587
N -0.6376 2.7482 -0.1660
H -1.0436 3.0887 2.9646
H -2.5190 0.1238 -3.7500
C -0.1920 3.1855 2.2927
H 2.9960 -4.9528 0.8546
O 1.2192 0.3298 1.7358
H -3.1535 -0.1935 -1.3764
H -0.5252 -2.5508 1.2713
H -1.9348 4.2962 0.5449
H -1.4168 -4.1340 -1.9777
N 1.4565 -4.3672 -0.4264
C -0.4301 -3.6784 -1.8696
SMILES: CN[C@H]1C[C@H]2[C@H](/N=C\[C@@]3(N(C)C)CCC[C@H]3OC)CCC[C@]2(Cl)C1

58
C19H34ClN3O
C -4.6209 2.3837 0.3588
C 4.8148 0.7728 -0.6399
H -5.1186 1.7707 1.1201
C 1.3226 -0.5230 -0.7941
C -0.4711 -1.9971 -0.8477
C -2.5838 -2.7891 1.1557
C -3.4048 0.5256 -0.6391
C 2.3990 2.4519 0.9862
C 4.0189 -1.4502 -0.7652
H -1.2815 -4.4785 1.4590
H 4.8441 -1.6825 -1.4367
H 1.8836 3.4032 1.1114
C -2.0210 0.1149 -1.1925
H 0.8794 1.3146 2.0023
H 5.6247 0.4714 -1.3026
H 4.3371 -1.6846 0.2605
H -3.2727 -3.3401 0.5064
C -0.5928 -3.4176 -0.2856
H 2.0129 -0.7999 1.6731
H 3.4719 2.6363 1.0756
C -1.8386 -1.3252 -0.7417
H -1.2506 0.7440 -0.7503
Cl -1.6087 -0.3645 1.8570
H -0.7393 3.1242 -1.3534
H -4.2895 -0.2562 1.2506
C 2.4354 0.2939 -0.1725
C 1.9680 1.3728 1.9759
H -0.2140 -2.0513 -1.9158
H 3.1798 -2.0954 -1.0147
H -4.4887 3.3848 0.7642
H 0.8522 3.3528 -2.1280
H -5.2891 2.4556 -0.4999
H 3.5908 -0.0039 1.6380
C -2.5129 -1.3689 0.6298
H -2.5001 -1.9531 -1.3561
C 0.3343 3.1609 -1.1830
H 1.2378 -0.4203 -1.8826
C 2.0927 1.8074 -0.3629
N -3.3362 1.8686 -0.0827
C -3.8078 -0.6199 0.3450
H -4.1403 0.5673 -1.4449
H 2.3260 1.5506 2.9889
C -1.2030 -3.4460 1.1161
H -4.4956 -1.3117 -0.1487
H -1.9609 0.2276 -2.2748
H -1.2160 -4.0038 -0.9682
O 0.7059 1.9068 -0.6543
H 2.6548 2.2287 -1.2012
C 2.5400 0.0969 1.3587
H 0.3949 -3.8806 -0.2718
H -2.9975 -2.8036 2.1641
H -2.6802 1.8627 0.6891
H 4.6098 1.8242 -0.8240
N 3.6542 -0.0502 -0.9386
H -0.5388 -2.9232 1.8051
N 0.5625 -1.2772 -0.1213
H 0.5542 3.9779 -0.4911
H 5.1729 0.6647 0.3942
SMILES: CN[C@H]1C[C@H]2[C@@H](/N=C/[C@]3(N(C)C)CCC[C@@H]3OC)CCC[C@]2(Cl)C1

58
C19H34ClN3O
C 0.8827 -2.2571 0.3665
H 0.4517 -4.6032 1.6565
O -0.3841 2.9123 -2.9290
Cl 2.5215 0.3598 0.6464
H -0.9218 -0.3305 3.6563
C 0.7428 3.7521 -2.9957
C -2.2704 3.2193 -0.4905
H 1.6405 -5.8937 1.8722
H -4.1890 0.9305 -1.9717
H 3.8645 -1.7468 1.8281
N 2.4382 -4.2382 0.9053
C 2.8077 -1.9924 1.8937
H 0.5141 4.5408 -3.7072
H 2.6495 -2.5649 2.8100
H 1.2186 1.0868 -3.4669
H -2.1829 -0.5101 -0.4570
C -0.1918 1.8413 -2.0210
N -2.6130 2.2325 -1.4992
C 0.5583 -1.3781 1.5651
C 1.9096 -0.7652 1.9415
C -0.6636 0.3609 2.8482
H -4.0020 1.2030 -0.2258
H 1.7301 -4.4534 2.8665
C -1.4469 0.3062 -0.5117
H 0.9576 4.1974 -2.0182
H -2.1411 2.7891 0.5133
C 1.8139 0.0188 3.2350
H -1.3557 3.7349 -0.7704
C -0.6404 -0.4342 1.5371
H 2.9599 -2.5817 -0.1747
C 2.3130 -2.8025 0.6728
C -1.8189 0.3779 -2.9629
H -1.4583 1.1070 2.7967
H -0.4146 -1.2411 -2.6611
C 0.5908 0.6896 -2.6705
C 0.6723 1.0328 3.1633
H 0.8953 -1.6599 -0.5450
H -4.6595 2.4720 -1.2636
H 2.7630 0.5072 3.4552
H -1.5477 -1.0554 1.4810
H 1.6369 3.2187 -3.3329
H -2.0813 1.0561 -3.7744
H 0.8959 1.7715 2.3928
H 0.3559 -2.0500 2.4119
C 1.5083 -4.8140 1.8630
H 0.1588 -3.0609 0.2286
H 2.3495 -4.7218 0.0227
H 0.5959 1.5648 4.1122
C -1.5686 1.2266 -1.7133
N -0.5961 0.4822 0.4119
H 1.2463 0.2176 -1.9404
H -3.0737 3.9540 -0.4459
H -2.6258 -0.3440 -2.8361
H 0.2978 2.2020 -1.1134
C -3.9239 1.6698 -1.2195
H 1.6170 -0.7007 4.0372
C -0.4669 -0.2994 -3.2107
H -0.3196 -0.5365 -4.2621
SMILES: CN[C@H]1C[C@@H]2[C@H](/N=C/[C@]3(N(C)C)CCC[C@H]3OC)CCC[C@@]2(Cl)C1